Geometry, calculated (gas phase, Å, at the energy minimum)

29
C11H15NO2
C -2.193 1.189 3.141
H -0.609 1.642 0.847
C -1.056 0.595 -0.823
C 1.506 -0.457 0.921
H 2.264 -0.376 -3.855
H -1.712 -1.063 1.047
H -1.321 -0.666 3.587
H -1.009 1.925 -3.769
C -0.536 1.413 -1.745
H 0.684 -1.160 -3.640
C 1.303 -0.303 -3.355
C -0.577 1.100 -3.204
C 2.495 -1.390 1.378
C -1.057 -0.278 1.442
H 2.160 -3.113 2.759
H -1.196 0.211 -3.374
H -2.508 1.373 4.157
H 3.541 -1.410 1.130
H 1.642 0.366 0.242
H 1.454 -0.331 -2.273
N -1.152 0.847 0.539
O 0.527 -1.932 2.281
H -2.434 1.931 2.393
H -1.507 -0.344 -1.126
O 0.711 0.906 -3.773
C 0.337 -0.832 1.501
H -0.063 2.344 -1.447
C 1.849 -2.256 2.192
C -1.542 0.072 2.827
SMILES: C=C[C@@H](N/C=C/COC)c1ccco1

29
C11H15NO2
O -0.328 -0.791 2.654
H -0.977 -2.692 2.846
C -0.070 -0.344 -1.500
H 2.767 3.456 -1.327
C 2.212 2.593 -1.649
H -1.923 -1.502 3.765
H -2.117 -1.618 2.000
C 1.351 1.761 -0.858
C -1.645 0.960 1.540
H 0.171 1.145 2.681
C -0.756 0.566 2.685
H 1.106 1.870 0.183
H -2.140 0.893 -0.503
C -1.402 -1.693 2.822
H 1.114 -1.599 -2.859
H -0.008 -2.835 -0.286
C 0.528 -2.771 -1.222
C 0.877 0.806 -1.695
H 2.662 2.354 -3.823
O 1.376 0.984 -2.951
H -1.264 0.766 3.634
C -1.479 0.536 0.278
C 0.577 -1.640 -1.920
H 1.021 -3.662 -1.584
H -0.934 -0.174 -2.154
N -0.560 -0.405 -0.147
H 0.117 -0.679 0.551
C 2.187 2.079 -2.900
H -2.464 1.636 1.741
SMILES: C=C[C@@H](N/C=C\COC)c1ccco1

26
C8H6BF3N2O5S
C -1.641 -0.436 0.911
C 0.796 0.505 0.020
O 0.067 -3.758 0.138
F -1.925 3.572 0.720
C -0.750 -1.316 0.316
C -0.206 1.283 0.622
F -1.016 3.144 2.623
S -1.163 -3.027 0.169
O 2.612 2.324 -0.366
H -2.170 -4.183 -1.561
C -0.782 3.481 1.371
H -1.181 -2.832 -2.181
N 5.247 0.666 -1.890
B 2.171 1.067 -0.456
H 1.199 -1.530 -0.555
O -2.172 -3.306 1.144
O 0.098 2.621 0.758
C -1.904 -3.136 -1.430
H 1.979 2.918 0.046
C 4.187 0.442 -1.480
O 3.011 0.116 -1.043
C 0.483 -0.844 -0.123
N -1.370 0.865 1.059
H -2.792 -2.512 -1.453
F -0.188 4.662 1.351
H -2.591 -0.785 1.292
SMILES: CS(=O)(=O)c1cnc(OC(F)(F)F)c(B(O)OC#N)c1

47
C17H24N2O3Si
N -1.655 -2.453 -5.259
H -3.186 -0.852 -3.871
C -0.569 1.433 1.266
H -2.033 3.787 3.819
H 2.034 -2.584 -4.266
H 1.556 1.777 1.235
C 0.471 -1.361 3.528
C 0.983 -2.531 -4.533
C -1.677 0.995 2.224
O -0.779 0.604 0.124
C -0.366 -0.042 -2.107
H -0.055 1.910 -1.313
H -0.058 3.358 0.352
H 1.106 0.697 -0.750
H 2.510 -1.029 0.100
C -2.155 -0.840 -3.550
C -1.995 3.164 2.932
N 0.577 -3.286 -5.526
H -2.426 0.583 -1.990
H -1.070 -3.821 -6.658
H 1.065 -2.154 3.985
H 0.104 -0.716 4.327
O -1.738 1.854 3.349
H 3.071 0.522 4.013
H 2.228 -2.448 1.100
C 0.821 1.279 1.878
H 1.575 -0.870 -2.437
H 3.839 0.493 2.427
C 0.537 -0.849 -2.747
C -0.744 -3.198 -5.836
H 0.825 1.859 2.806
H -2.627 1.017 1.677
O -0.977 3.669 2.115
C 0.118 -1.672 -3.819
Si 1.530 -0.418 2.307
C 0.055 0.868 -0.992
H -1.507 -0.012 2.592
H -1.794 2.954 0.351
C -0.861 2.903 0.928
H -0.387 -1.833 3.049
C -1.231 -1.671 -4.228
H 3.695 -0.993 3.363
H 0.873 -1.682 0.266
C -1.726 -0.050 -2.518
C 3.186 -0.064 3.101
C 1.805 -1.488 0.797
H -2.949 3.192 2.385
SMILES: C[Si](C)(C)CC1(OCc2ccc3ncncc3c2)COCOC1

30
C9H14N4O3
H -2.087 4.268 -3.503
C -0.186 -1.195 0.852
C -1.942 3.255 -3.147
H 1.254 -2.770 0.528
C 2.245 -0.952 0.154
H 0.997 -0.274 2.433
N -1.361 1.096 -1.753
H -2.223 -1.810 1.260
N -0.423 1.268 0.833
C -1.192 2.257 -1.161
N 3.283 -1.100 0.880
O -1.468 3.396 -1.805
C 0.165 -0.965 2.318
H 4.029 -2.234 2.151
H -0.688 -0.553 2.854
H -1.053 -3.134 1.227
H -2.877 2.702 -3.165
C -1.340 -2.196 0.751
H -0.623 3.315 0.645
H 0.747 -1.926 -0.951
O 3.176 -2.235 1.713
H -1.598 -2.387 -0.288
C -0.584 0.101 0.168
N -1.047 -0.012 -1.066
H 0.442 -1.916 2.772
O 2.226 0.117 -0.678
H -1.210 2.731 -3.757
C -0.728 2.351 0.164
H 3.047 0.601 -0.529
C 1.022 -1.799 0.096
SMILES: COc1cnc(C(C)(C)C/C(O)=N\O)nn1

39
C11H19N7OS
N -3.651 -0.856 0.556
C 0.247 -0.173 -0.424
C -1.914 -0.745 -1.103
H -0.505 -2.065 -0.308
H -1.553 1.228 -1.965
H 1.341 2.574 0.202
H -2.940 -1.357 1.083
C -0.017 1.341 3.932
H -4.271 -1.529 0.127
H 0.297 2.417 -1.216
C 0.110 1.870 2.624
H 0.395 2.886 2.409
O 2.298 -2.537 -1.369
N -0.819 -1.119 -0.127
H 0.151 1.912 4.835
H 1.502 -2.197 1.667
H -0.343 3.114 0.287
H -1.633 -0.061 -3.172
N -0.342 0.074 4.040
N -0.144 1.050 0.301
C -1.285 0.193 -2.174
H -2.273 -1.673 -1.549
C 0.184 -0.086 -1.937
C -0.165 0.906 1.678
N -3.044 -0.101 -0.486
C 2.404 0.302 -1.384
H 0.355 -1.126 -2.251
H 2.917 1.183 -1.001
H 2.085 -0.135 0.752
H 1.940 -3.656 0.834
C 2.010 -1.983 -0.322
C 0.320 2.362 -0.136
H -2.741 0.773 -0.074
H 3.128 -0.339 -1.885
C 1.748 -0.490 -0.221
H 1.600 0.525 -3.270
N 1.855 -2.655 0.845
S -0.567 -0.559 2.524
N 1.319 0.732 -2.322
SMILES: CN(c1ccns1)[C@@]12N[C@@H](NN)C[C@H]1NC[C@@H]2C(N)=O